# Geometry and vibrations, computed (gas phase, Å, at the energy minimum)

## COC(=O)[C@@H]1N[C@@H]1c1cccs1, C8H9NO2S

Vibrational wavenumbers, cm⁻¹: 29, 41, 80, 124, 148, 168, 220, 229, 330, 360, 418, 457, 494, 562, 616, 695, 709, 717, 762, 806, 848, 859, 874, 889, 918, 928, 1022, 1059, 1067, 1097, 1120, 1141, 1186, 1205, 1210, 1223, 1259, 1270, 1317, 1384, 1410, 1433, 1484, 1488, 1497, 1507, 1587, 1789, 3067, 3150, 3150, 3184, 3199, 3212, 3227, 3256, 3459
Zero-point energy: 101.4 kcal/mol
Entropy at 298.15 K (vibrations below 60 cm^-1 counted as 60): 443.4 J/(mol K)
Rotational constants (GHz): 1.292, 0.664, 0.543

21
COC(=O)[C@@H]1N[C@@H]1c1cccs1 C8H9NO2S
S 1.0533 -1.0119 -1.4918
O 1.3630 0.4602 2.0839
H 0.3044 -3.1643 -2.3579
N -0.8445 2.3148 -0.1741
C -0.0346 -2.1670 -2.1358
H 0.6980 2.1877 -1.6423
C 1.3062 -0.6665 2.9687
C 0.1380 1.5663 -0.9551
H -2.2557 0.3172 -1.9383
C 0.3675 1.8483 0.4960
H 0.5576 -0.5022 3.7387
C -1.3591 -0.2826 -1.8938
C -0.1669 0.2006 -1.4340
H -1.5854 1.6729 0.1040
C -1.2849 -1.6447 -2.2961
H 1.0557 -1.5643 2.4099
H 1.0907 2.6006 0.7721
O -0.7986 0.0792 1.5898
H -2.1195 -2.2067 -2.6846
H 2.2957 -0.7450 3.4029
C 0.2191 0.7075 1.4378

## COC(=O)[C@@H]1N[C@H]1c1cccs1, C8H9NO2S

Vibrational wavenumbers, cm⁻¹: 36, 56, 82, 104, 146, 164, 209, 225, 326, 339, 414, 447, 521, 586, 616, 667, 710, 729, 762, 787, 834, 873, 875, 905, 915, 940, 1039, 1047, 1060, 1084, 1100, 1148, 1186, 1193, 1218, 1237, 1258, 1279, 1291, 1362, 1397, 1450, 1484, 1496, 1497, 1508, 1588, 1779, 3069, 3152, 3154, 3185, 3202, 3208, 3225, 3254, 3490
Zero-point energy: 101.4 kcal/mol
Entropy at 298.15 K (vibrations below 60 cm^-1 counted as 60): 447.4 J/(mol K)
Rotational constants (GHz): 2.237, 0.379, 0.362

21
COC(=O)[C@@H]1N[C@H]1c1cccs1 C8H9NO2S
S -2.8138 -0.1140 -1.0787
C -0.0400 -0.7262 0.8036
H 0.0261 1.5887 -2.4902
H 0.1662 -2.5423 -0.0499
H 0.8452 -0.6870 -1.1982
H 2.9885 -1.1701 3.3931
C 1.3194 -0.9003 1.3716
O 1.5425 -0.0684 2.3918
H -4.3028 1.4291 -2.2338
C -0.1115 -0.6388 -0.6920
C -3.2618 1.2032 -2.0775
O 2.1265 -1.6949 0.9512
H -0.7592 -0.1821 1.3969
C -2.1750 1.8347 -2.6104
H -2.2433 2.6798 -3.2772
N -0.5613 -1.8347 0.0056
H 2.8881 0.5783 3.7458
C -1.1421 0.1799 -1.3513
H 3.6112 -0.0005 2.2176
C -0.9523 1.2442 -2.1896
C 2.8495 -0.1784 2.9715

## CO[C@@H]1N[C@H]1C#N, C4H6N2O

Vibrational wavenumbers, cm⁻¹: 87, 144, 167, 204, 277, 405, 481, 544, 602, 826, 902, 942, 1004, 1040, 1102, 1139, 1182, 1196, 1205, 1268, 1294, 1348, 1445, 1497, 1502, 1518, 2293, 3021, 3096, 3120, 3164, 3205, 3517
Zero-point energy: 64.0 kcal/mol
Entropy at 298.15 K (vibrations below 60 cm^-1 counted as 60): 348.1 J/(mol K)
Rotational constants (GHz): 10.031, 1.366, 1.307

13
CO[C@@H]1N[C@H]1C#N C4H6N2O
C -0.4459 -0.5475 2.0807
C 0.3939 -0.2653 -1.3985
C 0.9780 0.6439 -2.3535
N 1.4179 1.3946 -3.1161
H -0.2656 -1.3473 2.7902
H -1.2350 0.9726 -1.1477
N -0.9360 0.0578 -0.8275
C 0.2515 0.1710 0.0037
O 0.4079 -0.7862 0.9696
H 0.5864 1.1687 0.2732
H -0.2133 0.4124 2.5478
H -1.4896 -0.5586 1.7664
H 0.5498 -1.3160 -1.5884

## CO[C@@H]1N[C@H]1C1CC1, C6H11NO

Vibrational wavenumbers, cm⁻¹: 80, 91, 156, 171, 210, 273, 356, 451, 522, 586, 774, 793, 831, 852, 892, 925, 966, 1015, 1055, 1057, 1088, 1109, 1124, 1136, 1148, 1177, 1188, 1208, 1216, 1239, 1268, 1288, 1356, 1410, 1461, 1473, 1503, 1508, 1515, 1517, 3013, 3077, 3124, 3146, 3148, 3150, 3151, 3166, 3237, 3249, 3509
Zero-point energy: 104.3 kcal/mol
Entropy at 298.15 K (vibrations below 60 cm^-1 counted as 60): 374.8 J/(mol K)
Rotational constants (GHz): 6.737, 1.018, 1.014

19
CO[C@@H]1N[C@H]1C1CC1 C6H11NO
C 1.4804 1.4272 -1.8305
H 2.8000 -0.3534 -1.6242
C -0.5616 -0.6014 0.5454
H -1.5837 -0.4026 2.9314
O -1.8212 -0.9968 0.9539
C -0.4817 0.2511 -0.6419
H 0.2316 -1.3075 0.7708
H 2.2042 0.3538 -0.0435
C 0.6516 0.1944 -1.6067
H 0.4663 -0.4264 -2.4730
C -1.8540 -1.2817 2.3424
H 1.2364 2.2874 -1.2250
H -0.9926 1.3153 1.0274
C 2.0657 0.2456 -1.1087
H 1.8200 1.6401 -2.8320
H -1.1701 -2.0973 2.5883
H -1.4435 0.5269 -1.0581
H -2.8700 -1.5795 2.5807
N -0.1778 0.8049 0.7032